# Computed bonds broken and formed (isolated molecules, 298.15 K, bond dissociation enthalpies in kJ/mol, machine-learned potential, ±2 kJ/mol)

CC(=O)OCCCCF + N (ammonia) → NF + CCCCOC(C)=O: ΔH 206.7 kJ/mol
  broken: F-C in CC(=O)OCCCCF 474.5, N-H in N (ammonia) 448.6
  formed: F-N in NF 291.8, C-H in CCCCOC(C)=O 424.6

CC(=O)OCCCCN + S (hydrogen sulfide) → CC(=O)OCCCCS + N (ammonia): ΔH -24.1 kJ/mol
  broken: C-N in CC(=O)OCCCCN 358.3, S-H in S (hydrogen sulfide) 380.5
  formed: C-S in CC(=O)OCCCCS 314.3, N-H in N (ammonia) 448.6

CC(=O)OCCCS + F (hydrogen fluoride) → CC(=O)OCCCF + S (hydrogen sulfide): ΔH 29.0 kJ/mol
  broken: C-S in CC(=O)OCCCS 313.9, F-H in F (hydrogen fluoride) 570.3
  formed: C-F in CC(=O)OCCCF 474.7, S-H in S (hydrogen sulfide) 380.5

CC(=O)OCCC[N+](=O)[O-] + BrBr (bromine) → CC(=O)OCBr + O=[N+]([O-])CCBr: ΔH 6.0 kJ/mol
  broken: C-C in CC(=O)OCCC[N+](=O)[O-] 382.1, Br-Br in BrBr (bromine) 192.5
  formed: C-Br in CC(=O)OCBr 276.8, C-Br in O=[N+]([O-])CCBr 291.8

CC(C)(C)CCCC(=O)O + BrBr (bromine) → CC(C)(C)CCC(Br)C(=O)O + Br (hydrogen bromide): ΔH -37.0 kJ/mol
  broken: C-H in CC(C)(C)CCCC(=O)O 392.9, Br-Br in BrBr (bromine) 192.5
  formed: C-Br in CC(C)(C)CCC(Br)C(=O)O 257.7, H-Br in Br (hydrogen bromide) 364.7